Computed conformers (gas phase, atoms numbered as in the SMILES, hydrogens last, machine-learned potential, ±0.1 kcal/mol):

Cc1ccc(C[C@H](C)OC(=O)C[C@@H]2CO2)cc1

conformer,shape,relative energy (kcal/mol)
1,C4-C5-C6-C7 -114°; C5-C6-C7-C8 176°; C6-C7-O9-C10 -140°; C7-O9-C10-O11 -8°; O9-C10-C12-C13 -67°,0.00
2,C4-C5-C6-C7 52°; C5-C6-C7-C8 174°; C6-C7-O9-C10 -121°; C7-O9-C10-O11 -6°; O9-C10-C12-C13 -68°,0.16
3,C4-C5-C6-C7 -76°; C5-C6-C7-C8 -71°; C6-C7-O9-C10 -82°; C7-O9-C10-O11 -1°; O9-C10-C12-C13 -157°,0.72
4,C4-C5-C6-C7 104°; C5-C6-C7-C8 -69°; C6-C7-O9-C10 -81°; C7-O9-C10-O11 0°; O9-C10-C12-C13 -173°,0.74
5,C4-C5-C6-C7 -94°; C5-C6-C7-C8 176°; C6-C7-O9-C10 -104°; C7-O9-C10-O11 -7°; O9-C10-C12-C13 -178°,0.83

Cc1ccc(C[C@H](C)OC(=O)CCl)cc1

conformer,shape,relative energy (kcal/mol)
1,C4-C5-C6-C7 -75°; C5-C6-C7-C8 -70°; C6-C7-O9-C10 -79°; C7-O9-C10-O11 -4°; O9-C10-C12-Cl13 -70°,0.00
2,C4-C5-C6-C7 104°; C5-C6-C7-C8 -70°; C6-C7-O9-C10 -82°; C7-O9-C10-O11 2°; O9-C10-C12-Cl13 65°,0.19
3,C4-C5-C6-C7 -97°; C5-C6-C7-C8 -178°; C6-C7-O9-C10 -151°; C7-O9-C10-O11 -3°; O9-C10-C12-Cl13 175°,0.20
4,C4-C5-C6-C7 106°; C5-C6-C7-C8 -66°; C6-C7-O9-C10 -155°; C7-O9-C10-O11 0°; O9-C10-C12-Cl13 -177°,0.55
5,C4-C5-C6-C7 87°; C5-C6-C7-C8 61°; C6-C7-O9-C10 -77°; C7-O9-C10-O11 -1°; O9-C10-C12-Cl13 -179°,0.56